Computed deprotonation enthalpies of O=CCCCCCCO (isolated molecules, 298.15 K, machine-learned potential, ±2 kJ/mol)

| ion formed | atom | deprotonation enthalpy (kJ/mol) |
| --- | --- | --- |
| O=C[CH-]CCCCCO | C | 1474 |
| O=CCCCCCC[O-] | O | 1559 |